Bond strengths, computed (gas phase, 298.15 K, ±1.9 kJ/mol)

**COc1ccc(F)nn1**

| bond | radicals formed | bond dissociation enthalpy (kJ/mol) |
| --- | --- | --- |
| C-O | [CH3] + [O]c1ccc(F)nn1 | 319 |
| C-H | [CH2]Oc1ccc(F)nn1 + [H] | 415 |
| C-O | C[O] + Fc1cc[c]nn1 | 443 |
| C-H | COc1c[c]c(F)nn1 + [H] | 474 |
| C-H | COc1[c]cc(F)nn1 + [H] | 475 |
| C-F | COc1cc[c]nn1 + [F] | 524 |

**NCCC(N)CCN**

| bond | radicals formed | bond dissociation enthalpy (kJ/mol) |
| --- | --- | --- |
| C-C | [CH2]N + [CH2]C(N)CCN | 343 |
| C-C | [CH2]CN + N[CH]CCN | 347 |
| C-N | [NH2] + [CH2]CC(N)CCN | 354 |
| C-N | NCC[CH]CCN + [NH2] | 360 |
| C-H | NCC[C](N)CCN + [H] | 377 |
| C-H | N[CH]CC(N)CCN + [H] | 381 |
| C-H | NC[CH]C(N)CCN + [H] | 415 |
| N-H | [NH]CCC(N)CCN + [H] | 418 |
| N-H | [NH]C(CCN)CCN + [H] | 420 |

**CSCN=CCS**

| bond | radicals formed | bond dissociation enthalpy (kJ/mol) |
| --- | --- | --- |
| C-S | C[S] + [CH2]N=CCS | 256 |
| C-S | [CH2]C=NCSC + [SH] | 266 |
| C-N | [CH2]SC + [N]=CCS | 287 |
| C-S | [CH3] + [S]CN=CCS | 312 |
| C-H | CS[CH]N=CCS + [H] | 337 |
| C-H | CSCN=C[CH]S + [H] | 352 |
| C-C | [CH]=NCSC + [CH2]S | 356 |
| S-H | CSCN=CC[S] + [H] | 367 |
| C-H | [CH2]SCN=CCS + [H] | 396 |
| C-H | CSCN=[C]CS + [H] | 415 |

**COc1coc(C#N)n1**

| bond | radicals formed | bond dissociation enthalpy (kJ/mol) |
| --- | --- | --- |
| C-O | [CH3] + N#Cc1nc([O])co1 | 267 |
| C-H | [CH2]Oc1coc(C#N)n1 + [H] | 415 |
| C-O | C[O] + N#Cc1n[c]co1 | 455 |
| C-H | COc1[c]oc(C#N)n1 + [H] | 516 |
| C-C | COc1co[c]n1 + [C]#N | 560 |

**CCC=CCCl**

| bond | radicals formed | bond dissociation enthalpy (kJ/mol) |
| --- | --- | --- |
| C-Cl | [CH2]C=CCC + [Cl] | 292 |
| C-C | [CH3] + [CH2]C=CCCl | 313 |
| C-H | CCC=C[CH]Cl + [H] | 352 |
| C-H | C[CH]C=CCCl + [H] | 354 |
| C-C | [CH]=CCC + [CH2]Cl | 418 |
| C-C | [CH2]C + [CH]=CCCl | 424 |
| C-H | [CH2]CC=CCCl + [H] | 426 |
| C-H | CC[C]=CCCl + [H] | 454 |
| C-H | CCC=[C]CCl + [H] | 454 |

**CSc1cccc(S)n1**

| bond | radicals formed | bond dissociation enthalpy (kJ/mol) |
| --- | --- | --- |
| C-S | [CH3] + [S]c1cccc(S)n1 | 307 |
| S-H | CSc1cccc([S])n1 + [H] | 355 |
| C-S | C[S] + Sc1ccc[c]n1 | 355 |
| C-S | CSc1ccc[c]n1 + [SH] | 356 |
| C-H | [CH2]Sc1cccc(S)n1 + [H] | 396 |
| C-H | CSc1c[c]cc(S)n1 + [H] | 470 |
| C-H | CSc1cc[c]c(S)n1 + [H] | 479 |
| C-H | CSc1[c]ccc(S)n1 + [H] | 479 |

**ON1CCNCC1**

| bond | radicals formed | bond dissociation enthalpy (kJ/mol) |
| --- | --- | --- |
| N-O | [OH] + C1CNCC[N]1 | 261 |
| O-H | [O]N1CCNCC1 + [H] | 312 |
| C-H | ON1C[CH]NCC1 + [H] | 388 |
| N-H | ON1CC[N]CC1 + [H] | 397 |
| C-H | ON1[CH]CNCC1 + [H] | 400 |